Reaction enthalpies from bond strengths (computed, isolated molecules, 298.15 K, bond dissociation enthalpies in kcal/mol, ±0.5 kcal/mol):

OC1CC(C(F)(F)F)C1 + chloromethane (CCl) → CC(F)(F)F + OC1CC(Cl)C1
Broken: C-C in OC1CC(C(F)(F)F)C1 102.8, C-Cl in chloromethane (CCl) 83.6
Formed: C-C in CC(F)(F)F 102.9, C-Cl in OC1CC(Cl)C1 86.5
ΔH = 186.4 - 189.4 = -3.0 kcal/mol